**Reaction enthalpies from bond strengths (computed, isolated molecules, 298.15 K, bond dissociation enthalpies in kJ/mol, ±2 kJ/mol)**

C#CCNc1ccccc1 + N → C#CN + CNc1ccccc1
Broken: C-C in C#CCNc1ccccc1 477.2, N-H in N 448.6
Formed: C-N in C#CN 505.5, C-H in CNc1ccccc1 382.3
ΔH = 925.8 - 887.8 = 38.0 kJ/mol